Isomers (calculated, isolated molecules, 298.15 K):

C8H16FNO3S (±0.03 eV)

isomer,relative enthalpy (eV)
CO[C@@]1(S(C)(=O)=O)CCNC[C@H](F)C1,1.149
CS(=O)(=O)[C@@]1(O)C[C@@H](F)C[C@@H](CN)C1,0.000

C5H6N2S (±0.008 eV)

isomer,relative enthalpy (eV)
N/N=C/c1cccs1,0.000
N/N=C\c1cccs1,0.061

C13H14FN3OS (±0.013 eV)

isomer,relative enthalpy (eV)
N[C@@]1(OCc2cnns2)Cc2ccccc2[C@H](F)C1,0.032
N[C@@]1(OCc2cnns2)Cc2ccccc2[C@@H](F)C1,0.000

C11H19ClF2N2O2 (±0.012 eV)

isomer,relative enthalpy (eV)
CC(C)(CCl)[C@@H]1CNC[C@@H](C(F)(F)/C(O)=N\O)C1,0.326
CC(C)(CCl)[C@@H]1CNC[C@H](C(F)(F)/C(O)=N/O)C1,0.000
CC(C)(CCl)[C@@H]1CNC[C@@H](C(F)(F)/C(O)=N/O)C1,0.122
CC(C)(CCl)[C@@H]1CNC[C@H](C(F)(F)/C(O)=N\O)C1,0.312

C10H8ClF5N2O3 (±0.013 eV)

isomer,relative enthalpy (eV)
CC(F)(F)c1cncc(/C(=N/OCO)OC(F)(F)F)c1Cl,0.045
CC(F)(F)c1cncc(/C(=N\OCO)OC(F)(F)F)c1Cl,0.000

C12H18N4O (±0.012 eV)

isomer,relative enthalpy (eV)
O=C(Nc1c[nH]cn1)N[C@@H]1C[C@@H]2CCCC[C@H]21,0.203
O=C(Nc1c[nH]cn1)N[C@@H]1C[C@@H]2CCCC[C@@H]21,0.000
O=C(Nc1c[nH]cn1)N[C@@H]1C[C@H]2CCCC[C@@H]21,0.336
O=C(Nc1c[nH]cn1)N[C@@H]1C[C@H]2CCCC[C@H]21,0.071

C7H11F (±0.008 eV)

isomer,relative enthalpy (eV)
C=C(/C=C/CF)CC,0.000
C=C(/C=C\CF)CC,0.127

C8H12O2 (±0.009 eV)

isomer,relative enthalpy (eV)
C=CC[C@@H]1O[C@@H]1CC(C)=O,0.041
C=CC[C@@H]1O[C@H]1CC(C)=O,0.000